## Isomers, computed (isolated molecules, 298.15 K)

### C14H12N2O3 (±0.3 kcal/mol)

isomer,ΔH relative to the lowest isomer listed (kcal/mol)
O=Cc1ccccc1NC(=O)C/C=C/c1cocn1,0.0
O=Cc1ccccc1NC(=O)C/C=C\c1cocn1,0.0

### C9H9NO (±0.2 kcal/mol)

isomer,ΔH relative to the lowest isomer listed (kcal/mol)
CC(=O)/N=C\c1ccccc1,3.3
CC(=O)/N=C/c1ccccc1,0.0

### C8H12N2O (±0.2 kcal/mol)

isomer,ΔH relative to the lowest isomer listed (kcal/mol)
CC#C[C@@H]1C(=O)N[C@@H]1N(C)C,1.8
CC#C[C@@H]1C(=O)N[C@H]1N(C)C,0.0

### C5H12BNO3 (±0.5 kcal/mol)

isomer,ΔH relative to the lowest isomer listed (kcal/mol)
NC[C@@H](C[C@@H]1CO1)B(O)O,43.8
C/N=C(\CCO)CB(O)O,27.5
NCC[C@@H](CC=O)B(O)O,25.1
CC(=O)[C@@H](CN)CB(O)O,16.5
CCCC(=O)NCB(O)O,2.5
CC(=O)NCCCB(O)O,0.0

### C7H9N3O2 (±0.2 kcal/mol)

isomer,ΔH relative to the lowest isomer listed (kcal/mol)
O/N=C\Cc1ccnc(NO)c1,0.5
O/N=C/Cc1ccnc(NO)c1,0.0

### C5H8F2OS (±0.19 kcal/mol)

isomer,ΔH relative to the lowest isomer listed (kcal/mol)
CS/C=C\[C@@H](O)C(F)F,0.5
CS/C=C/[C@@H](O)C(F)F,0.0

### C8H15NO3 (±0.2 kcal/mol)

isomer,ΔH relative to the lowest isomer listed (kcal/mol)
CC(=O)[C@@]1(N(C)C)CC[C@H](O)O1,0.4
CC(=O)[C@@]1(N(C)C)CC[C@@H](O)O1,0.0

### C5H7FO5 (±0.5 kcal/mol)

isomer,ΔH relative to the lowest isomer listed (kcal/mol)
COC(=O)COC(=O)[C@@H](O)F,6.9
O=C(O)COC(=O)OCCF,0.0